Geometry, computed (isolated molecules, Å, at the energy minimum):

COC(=O)/C(O)=C/C(=O)COc1ccccc1, C12H12O5:

29
COC(=O)/C(O)=C/C(=O)COc1ccccc1
C 4.828 3.412 -1.299
O 4.157 2.218 -1.723
C 3.066 1.931 -1.021
O 2.639 2.587 -0.105
C 2.403 0.671 -1.503
O 2.995 0.059 -2.513
C 1.267 0.242 -0.895
C 0.634 -0.968 -1.362
O 1.085 -1.638 -2.298
C -0.634 -1.470 -0.710
O -1.009 -0.615 0.342
C -2.135 -0.946 1.040
C -2.923 -2.060 0.770
C -4.052 -2.299 1.555
C -4.393 -1.445 2.591
C -3.594 -0.332 2.850
C -2.470 -0.080 2.081
H 5.152 3.312 -0.266
H 5.678 3.515 -1.963
H 4.162 4.266 -1.384
H 2.439 -0.738 -2.701
H 0.857 0.808 -0.078
H -0.443 -2.486 -0.353
H -1.407 -1.519 -1.482
H -2.679 -2.740 -0.031
H -4.663 -3.165 1.343
H -5.269 -1.639 3.193
H -3.848 0.343 3.655
H -1.840 0.777 2.266

Rotational constants (GHz): 1.119, 0.174, 0.151

COC(=O)/C(O)=C\C(=O)COc1ccccc1, C12H12O5:

29
COC(=O)/C(O)=C\C(=O)COc1ccccc1
C -1.945 1.193 2.537
O -1.611 0.264 1.496
C -1.441 -0.978 1.897
O -1.493 -1.351 3.049
C -1.091 -1.960 0.819
O -0.633 -3.113 1.338
C -1.130 -1.792 -0.512
C -1.691 -0.652 -1.262
O -2.727 -0.083 -0.996
C -0.929 -0.270 -2.528
O 0.449 -0.566 -2.472
C 1.205 0.175 -1.605
C 0.709 1.213 -0.823
C 1.580 1.899 0.025
C 2.922 1.559 0.097
C 3.404 0.515 -0.691
C 2.553 -0.175 -1.538
H -1.138 1.247 3.262
H -2.860 0.881 3.033
H -2.084 2.144 2.036
H -0.716 -3.029 2.300
H -0.693 -2.583 -1.108
H -1.323 -0.868 -3.349
H -1.119 0.782 -2.743
H -0.333 1.494 -0.848
H 1.192 2.707 0.630
H 3.587 2.098 0.756
H 4.447 0.238 -0.645
H 2.908 -0.987 -2.156

Rotational constants (GHz): 0.621, 0.366, 0.321

C=C(C)/C=C\C(=O)OCCCl, C8H11ClO2:

22
C=C(C)/C=C\C(=O)OCCCl
C -2.475 1.261 2.556
C -1.594 0.794 1.655
C -0.814 -0.459 1.924
C -1.389 1.600 0.451
C -0.707 1.359 -0.682
C -0.070 0.099 -1.112
O -0.477 -1.021 -0.931
O 1.049 0.371 -1.824
C 1.725 -0.772 -2.364
C 2.583 -1.412 -1.295
Cl 3.511 -2.744 -2.028
H -3.023 2.176 2.384
H -2.666 0.730 3.478
H -1.123 -1.269 1.270
H -0.948 -0.761 2.960
H 0.250 -0.295 1.749
H -1.836 2.586 0.514
H -0.605 2.166 -1.395
H 1.001 -1.485 -2.749
H 2.341 -0.390 -3.172
H 1.972 -1.833 -0.504
H 3.293 -0.700 -0.887

Rotational constants (GHz): 2.278, 0.367, 0.332

CC(=O)Nc1ncnc(C(N)=O)n1, C6H7N5O2:

20
CC(=O)Nc1ncnc(C(N)=O)n1
C 1.273 1.199 -2.251
C 0.399 0.176 -2.904
O 0.346 0.007 -4.101
N -0.417 -0.650 -2.114
C -0.604 -0.737 -0.766
N -1.484 -1.680 -0.383
C -1.661 -1.757 0.924
N -1.058 -1.002 1.847
C -0.210 -0.108 1.339
C 0.529 0.795 2.315
N 0.193 0.569 3.601
O 1.329 1.621 1.934
N 0.059 0.075 0.056
H 1.810 1.712 -3.042
H 0.681 1.899 -1.668
H 1.963 0.733 -1.553
H -0.963 -1.304 -2.655
H -2.361 -2.502 1.279
H 0.644 1.105 4.318
H -0.468 -0.153 3.822

Rotational constants (GHz): 1.474, 0.532, 0.392

C#CCCSSC, C5H8S2:

15
C#CCCSSC
C -1.631 2.780 -1.633
C -1.543 1.856 -0.864
C -1.410 0.705 0.028
C -0.636 -0.425 -0.644
S -0.438 -1.877 0.422
S 0.787 -1.199 1.894
C 2.427 -1.447 1.173
H -1.719 3.603 -2.297
H -0.888 1.004 0.938
H -2.396 0.347 0.322
H -1.173 -0.794 -1.518
H 0.343 -0.081 -0.974
H 3.145 -1.154 1.938
H 2.568 -2.494 0.919
H 2.563 -0.822 0.295

Rotational constants (GHz): 3.695, 0.809, 0.746

COC(=O)OB(O)Cc1nc(C#N)n[nH]1, C6H7BN4O4:

22
COC(=O)OB(O)Cc1nc(C#N)n[nH]1
C -0.275 -0.719 -4.959
O -0.078 -1.182 -3.613
C -0.078 -0.230 -2.705
O -0.220 0.951 -2.929
O 0.101 -0.777 -1.498
B 0.123 -0.013 -0.324
O -0.022 1.325 -0.333
C 0.345 -0.836 0.992
C 0.186 -0.120 2.287
N 0.185 -0.683 3.484
C 0.019 0.383 4.310
C -0.047 0.262 5.734
N -0.096 0.155 6.885
N -0.083 1.561 3.714
N 0.028 1.211 2.421
H -0.255 -1.612 -5.571
H 0.523 -0.038 -5.240
H -1.233 -0.213 -5.041
H -0.137 1.645 -1.245
H 1.353 -1.263 0.954
H -0.317 -1.703 0.992
H -0.024 1.896 1.685

Rotational constants (GHz): 3.247, 0.196, 0.186